## Acidities of Oc1ccc2cccc(C(F)(F)F)c2c1, calculated (isolated molecules, 298.15 K, ±0.6 kcal/mol)

{"ion_formed": "[O-]c1ccc2cccc(C(F)(F)F)c2c1", "atom": "O", "deprotonation_enthalpy_kcal_per_mol": 337.5}